Computed tautomeric equilibria (gas phase, 298.15 K, ±0.6 kcal/mol)

{"tautomer_a": "COC(=O)CC(=O)C=CCC(=O)O", "tautomer_b": "COC(O)=CC(=O)CC=CC(=O)O", "delta_h_a_to_b_kcal_per_mol": 7.2, "delta_g_a_to_b_kcal_per_mol": 9.3, "b_at_equilibrium": "<1"}
{"tautomer_a": "COC(=O)CC(=O)C=CCC(=O)O", "tautomer_b": "COC(O)=CC(O)=CC=CC(=O)O", "delta_h_a_to_b_kcal_per_mol": 20.7, "delta_g_a_to_b_kcal_per_mol": 21.6, "b_at_equilibrium": "<1"}
{"tautomer_a": "COC(=O)CC(=O)C=CCC(=O)O", "tautomer_b": "COC(=O)C=C(O)C=CC=C(O)O", "delta_h_a_to_b_kcal_per_mol": 14.4, "delta_g_a_to_b_kcal_per_mol": 15.1, "b_at_equilibrium": "<1"}